**Bond dissociation enthalpies of N#Cc1ccc(F)s1 (calculated, isolated molecules, 298.15 K, machine-learned potential, ±0.5 kcal/mol)**

bond: radicals formed; bond dissociation enthalpy (kcal/mol)
C-C: [C]#N + Fc1cc[c]s1; 136.8
C-F: N#Cc1cc[c]s1 + [F]; 123.7
C-H: N#Cc1[c]cc(F)s1 + [H]; 117.1
C-H: N#Cc1c[c]c(F)s1 + [H]; 118.7